Bond dissociation enthalpies, calculated (gas phase, 298.15 K, machine-learned potential, ±0.019 eV)

CCC1C=COC1:

bond: radicals formed, bond dissociation enthalpy (eV)
C-H: CCC1[C]=COC1 + [H], 5.119
C-H: CCC1C=[C]OC1 + [H], 5.022
C-H: [CH2]CC1C=COC1 + [H], 4.392
C-H: C[CH]C1C=COC1 + [H], 4.286
C-H: CCC1[CH]OC=C1 + [H], 4.070
C-C: [CH3] + [CH2]C1C=COC1, 3.893
C-H: CC[C]1C=COC1 + [H], 3.526
C-C: [CH2]C + [CH]1C=COC1, 3.090

CN(C)C1C=COC1:

C-H: CN(C)C1[C]=COC1 + [H], 5.096
C-H: CN(C)C1C=[C]OC1 + [H], 4.978
C-H: CN(C)C1[CH]OC=C1 + [H], 4.104
C-H: [CH2]N(C)C1C=COC1 + [H], 4.026
C-H: CN(C)[C]1C=COC1 + [H], 3.473
C-N: [CH3] + C[N]C1C=COC1, 3.412
C-N: C[N]C + [CH]1C=COC1, 2.727

ClCC1C=COC1:

C-H: ClCC1[C]=COC1 + [H], 5.155
C-H: ClCC1C=[C]OC1 + [H], 5.031
C-H: Cl[CH]C1C=COC1 + [H], 4.261
C-H: ClCC1[CH]OC=C1 + [H], 4.097
C-Cl: [Cl] + [CH2]C1C=COC1, 3.725
C-H: ClC[C]1C=COC1 + [H], 3.552
C-C: [CH2]Cl + [CH]1C=COC1, 3.117